Distorted molecules, computed positions (Å) and forces (meV/Å, ±9). Atoms in the order of the SMILES, hydrogens last

# C=C(/C=C\CO)Oc1ccccc1

Energy above the relaxed shape: 4603 meV

{"atoms": ["C", "C", "C", "C", "C", "O", "O", "C", "C", "C", "C", "C", "C", "H", "H", "H", "H", "H", "H", "H", "H", "H", "H", "H", "H"],
 "positions": [[2.896, -0.86, -1.629], [1.595, -0.845, -0.988], [1.527, -1.781, 0.237], [0.428, -2.243, 0.624], [-1.201, -1.949, 0.346], [-1.781, -1.262, 1.361], [0.475, -0.209, -1.473], [-0.103, 0.731, -0.727], [-1.252, 1.237, -1.157], [-1.93, 2.092, -0.414], [-1.403, 2.633, 0.781], [-0.17, 2.213, 1.137], [0.585, 1.292, 0.494], [2.912, -0.167, -2.402], [3.775, -1.2, -1.257], [2.368, -2.001, 0.626], [0.417, -2.889, 1.665], [-1.452, -3.017, 0.325], [-1.257, -1.573, -0.511], [-1.445, -0.415, 1.373], [-1.866, 0.827, -2.021], [-2.933, 2.335, -0.621], [-2.012, 3.314, 1.468], [0.318, 2.625, 2.171], [1.427, 0.943, 0.678]],
 "forces": [[-7197.0, 2149.0, 1028.0], [5037.0, -2211.0, 461.0], [-2450.0, 4979.0, -6411.0], [-7120.0, -2938.0, 5986.0], [4816.0, -5161.0, 5466.0], [-1655.0, -2346.0, 936.0], [1572.0, -1596.0, -1082.0], [4076.0, 1101.0, 3339.0], [-2620.0, -2034.0, -3488.0], [-1146.0, 3102.0, 3662.0], [-2562.0, 773.0, -290.0], [3144.0, 1592.0, 5062.0], [-9230.0, 701.0, -5919.0], [512.0, 901.0, -1693.0], [1949.0, -1499.0, 1322.0], [5833.0, -1545.0, 2575.0], [279.0, 1322.0, -2671.0], [-1012.0, 567.0, 153.0], [-1009.0, 3320.0, -7084.0], [1062.0, 2842.0, 45.0], [1528.0, 221.0, 868.0], [-919.0, 333.0, -621.0], [983.0, -1046.0, -1297.0], [-1307.0, -826.0, -2557.0], [7434.0, -2703.0, 2213.0]]}

# C[S@](=O)[C@@H]1C(=O)OC[C@@H]1CCO

Energy above the relaxed shape: 10767 meV

{"atoms": ["C", "S", "O", "C", "C", "O", "O", "C", "C", "C", "C", "O", "H", "H", "H", "H", "H", "H", "H", "H", "H", "H", "H", "H"],
 "positions": [[-3.047, -0.032, 1.191], [-1.441, 0.968, 0.602], [-1.736, 1.321, -0.917], [-0.354, -0.285, 0.531], [-0.038, -0.739, 2.324], [-0.919, -1.459, 2.674], [0.98, -0.266, 2.475], [1.626, 0.497, 1.443], [1.17, -0.117, 0.177], [1.242, 0.938, -1.259], [0.877, 0.032, -2.508], [1.444, -0.961, -2.374], [-3.263, -0.87, 0.544], [-3.998, 0.615, 1.28], [-2.98, -0.515, 2.127], [-0.891, -1.41, 0.029], [1.384, 1.656, 1.603], [2.791, 0.413, 1.516], [1.612, -1.039, 0.041], [2.271, 1.243, -1.135], [0.75, 1.581, -1.07], [-0.323, -0.015, -2.371], [1.048, 0.695, -3.147], [1.09, -1.488, -3.178]],
 "forces": [[-888.0, 1400.0, -468.0], [-3721.0, 1329.0, -3432.0], [253.0, -264.0, 3216.0], [1114.0, -6782.0, 323.0], [-13030.0, -4143.0, -8563.0], [964.0, -497.0, 3040.0], [12219.0, 4451.0, 5402.0], [2920.0, 3080.0, -383.0], [-4352.0, 4383.0, -2267.0], [11524.0, -16743.0, -597.0], [-12221.0, 13177.0, 8115.0], [7540.0, -17662.0, -2587.0], [341.0, 218.0, -940.0], [1893.0, -405.0, -626.0], [881.0, -49.0, 1333.0], [1585.0, 3580.0, 1354.0], [159.0, -2663.0, -313.0], [-2235.0, -74.0, 570.0], [802.0, -1827.0, -606.0], [619.0, 67.0, -1026.0], [-11698.0, 14576.0, 3895.0], [1940.0, 103.0, -586.0], [1681.0, 4801.0, -6961.0], [1708.0, -57.0, 2109.0]]}